## Conformers, calculated (isolated molecules, atoms numbered as in the SMILES, hydrogens last, machine-learned potential, ±0.4 kJ/mol)

### C#Cc1nn[nH]c1C(=O)[C@@](C)(N)Sc1n[nH]nc1O[C@H](F)C(F)F

{"conformer": "1", "shape": "N6-C7-C8-O9 -136°; C7-C8-C10-C11 41°; C8-C10-N12-H30 40°; C8-C10-S13-C14 -58°; C10-S13-C14-N15 -87°", "delta_e_kj_per_mol": 0.00}
{"conformer": "2", "shape": "N6-C7-C8-O9 -170°; C7-C8-C10-C11 -171°; C8-C10-N12-H30 -70°; C8-C10-S13-C14 53°; C10-S13-C14-N15 -93°; hydrogen bond N6-H···N12 2.16 Å", "delta_e_kj_per_mol": 11.69}
{"conformer": "3", "shape": "N6-C7-C8-O9 -169°; C7-C8-C10-C11 -172°; C8-C10-N12-H30 -72°; C8-C10-S13-C14 49°; C10-S13-C14-N15 -92°; hydrogen bond N6-H···N12 2.16 Å", "delta_e_kj_per_mol": 11.82}
{"conformer": "4", "shape": "N6-C7-C8-O9 175°; C7-C8-C10-C11 -159°; C8-C10-N12-H30 176°; C8-C10-S13-C14 56°; C10-S13-C14-N15 84°; hydrogen bond N6-H···N12 2.17 Å", "delta_e_kj_per_mol": 19.18}
{"conformer": "5", "shape": "N6-C7-C8-O9 -154°; C7-C8-C10-C11 53°; C8-C10-N12-H30 59°; C8-C10-S13-C14 -45°; C10-S13-C14-N15 99°", "delta_e_kj_per_mol": 24.59}

### C#Cc1nn[nH]c1[C@@H](CN)S(C)(=O)=O

{"conformer": "1", "shape": "N6-C7-C8-C9 -38°; C7-C8-C9-N10 54°; C8-C9-N10-H20 71°; C7-C8-S11-C12 53°; hydrogen bond N6-H···N10 2.14 Å; hydrogen bond N10-H···O14 2.27 Å", "delta_e_kj_per_mol": 0.00}
{"conformer": "2", "shape": "N6-C7-C8-C9 -172°; C7-C8-C9-N10 64°; C8-C9-N10-H20 -90°; C7-C8-S11-C12 -56°; hydrogen bond N6-H···O14 2.10 Å", "delta_e_kj_per_mol": 11.96}
{"conformer": "3", "shape": "N6-C7-C8-C9 -71°; C7-C8-C9-N10 -158°; C8-C9-N10-H20 -71°; C7-C8-S11-C12 64°; hydrogen bond N6-H···O14 2.21 Å; hydrogen bond N10-H···O13 2.26 Å", "delta_e_kj_per_mol": 13.41}
{"conformer": "4", "shape": "N6-C7-C8-C9 -40°; C7-C8-C9-N10 54°; C8-C9-N10-H20 -168°; C7-C8-S11-C12 155°; hydrogen bond N6-H···N10 2.17 Å; hydrogen bond N10-H···O14 2.15 Å", "delta_e_kj_per_mol": 18.07}
{"conformer": "5", "shape": "N6-C7-C8-C9 -69°; C7-C8-C9-N10 -59°; C8-C9-N10-H20 -75°; C7-C8-S11-C12 58°", "delta_e_kj_per_mol": 18.98}

### C#Cc1nn[nH]c1OCCC(C)(C)C

{"conformer": "1", "shape": "N6-C7-O8-C9 -164°; C7-O8-C9-C10 73°; O8-C9-C10-C11 172°; C9-C10-C11-C12 61°", "delta_e_kj_per_mol": 0.00}
{"conformer": "2", "shape": "N6-C7-O8-C9 179°; C7-O8-C9-C10 -180°; O8-C9-C10-C11 -180°; C9-C10-C11-C12 -61°", "delta_e_kj_per_mol": 0.33}
{"conformer": "3", "shape": "N6-C7-O8-C9 -164°; C7-O8-C9-C10 68°; O8-C9-C10-C11 68°; C9-C10-C11-C12 57°", "delta_e_kj_per_mol": 1.60}
{"conformer": "4", "shape": "N6-C7-O8-C9 178°; C7-O8-C9-C10 -179°; O8-C9-C10-C11 76°; C9-C10-C11-C12 179°", "delta_e_kj_per_mol": 3.46}

### C#Cc1nnc(C(=O)CCl)[nH]1

{"conformer": "1", "shape": "N5-C6-C7-O8 -180°; C6-C7-C9-Cl10 180°", "delta_e_kj_per_mol": 0.00}
{"conformer": "2", "shape": "N5-C6-C7-O8 -172°; C6-C7-C9-Cl10 83°", "delta_e_kj_per_mol": 2.08}
{"conformer": "3", "shape": "N5-C6-C7-O8 -14°; C6-C7-C9-Cl10 62°", "delta_e_kj_per_mol": 26.27}

15
C#Cc1nnc(C(=O)CCl)[nH]1 conformer 1, 0.00 kJ/mol
C -1.9219 0.0917 -3.8290
C -1.4636 0.2590 -2.7275
C -0.9149 0.4295 -1.4320
N -1.0737 1.4834 -0.6502
N -0.3831 1.2339 0.5022
C 0.1683 0.0477 0.3842
C 1.0083 -0.6436 1.3799
O 1.4553 -1.7393 1.1338
C 1.2308 0.1250 2.6612
Cl 2.2358 -0.7631 3.7998
N -0.1374 -0.4993 -0.8172
H -2.3348 -0.0422 -4.7983
H 1.7033 1.0768 2.4291
H 0.2684 0.3394 3.1202
H 0.1592 -1.3990 -1.1562

15
C#Cc1nnc(C(=O)CCl)[nH]1 conformer 2, 2.08 kJ/mol
C -1.5753 2.1349 -3.3353
C -1.2544 1.3766 -2.4560
C -0.8631 0.5038 -1.4106
N -1.2139 -0.7645 -1.2800
N -0.6186 -1.2296 -0.1431
C 0.0696 -0.2384 0.3776
C 0.8442 -0.2625 1.6272
O 1.3105 0.7628 2.0758
C 1.0273 -1.6067 2.2855
Cl 2.3967 -2.4143 1.4822
N -0.0561 0.8755 -0.3839
H -1.8636 2.7919 -4.1183
H 1.2809 -1.4655 3.3297
H 0.1541 -2.2371 2.1544
H 0.3617 1.7731 -0.2051

15
C#Cc1nnc(C(=O)CCl)[nH]1 conformer 3, 26.27 kJ/mol
C -3.4292 0.8533 -1.8394
C -2.2804 0.5376 -1.6603
C -0.9326 0.1711 -1.4191
N -0.0098 -0.0761 -2.3311
N 1.1357 -0.4054 -1.6701
C 0.8841 -0.3521 -0.3794
C 1.8939 -0.5751 0.6821
O 2.9654 -1.0724 0.4407
C 1.5813 -0.0810 2.0848
Cl 0.1405 -0.8886 2.7675
N -0.4104 0.0234 -0.1740
H -4.4398 1.1308 -2.0111
H 2.4252 -0.3123 2.7233
H 1.3813 0.9883 2.0837
H -0.9053 0.0585 0.7023

### C#Cc1nnc(C(=O)O)c(/C(=C\c2ccc(N)cc2)NO)n1

{"conformer": "1", "shape": "N5-C6-C7-O8 158°; C6-C7-O9-H24 4°; C6-C10-C11-C12 -49°; C11-C12-C13-C14 132°; C15-C16-N17-H28 25°; hydrogen bond O9-H···N5 2.03 Å", "delta_e_kj_per_mol": 0.00}
{"conformer": "2", "shape": "N5-C6-C7-O8 -163°; C6-C7-O9-H24 -4°; C6-C10-C11-C12 72°; C11-C12-C13-C14 45°; C15-C16-N17-H28 157°; hydrogen bond O9-H···N5 2.01 Å; hydrogen bond O21-H···O8 2.01 Å", "delta_e_kj_per_mol": 3.72}
{"conformer": "3", "shape": "N5-C6-C7-O8 -163°; C6-C7-O9-H24 -4°; C6-C10-C11-C12 71°; C11-C12-C13-C14 43°; C15-C16-N17-H28 -26°; hydrogen bond O9-H···N5 2.01 Å; hydrogen bond O21-H···O8 2.02 Å", "delta_e_kj_per_mol": 3.74}
{"conformer": "4", "shape": "N5-C6-C7-O8 -164°; C6-C7-O9-H24 -4°; C6-C10-C11-C12 49°; C11-C12-C13-C14 42°; C15-C16-N17-H28 -26°; hydrogen bond O9-H···N5 1.96 Å", "delta_e_kj_per_mol": 4.77}
{"conformer": "5", "shape": "N5-C6-C7-O8 165°; C6-C7-O9-H24 3°; C6-C10-C11-C12 -87°; C11-C12-C13-C14 128°; C15-C16-N17-H28 27°; hydrogen bond O9-H···N5 2.03 Å", "delta_e_kj_per_mol": 8.89}

### C#Cc1nnc([C@@H](C)CO)s1

{"conformer": "1", "shape": "N5-C6-C7-C8 -134°; C6-C7-C9-O10 64°; C7-C9-O10-H19 -67°; hydrogen bond O10-H···N5 2.12 Å", "delta_e_kj_per_mol": 0.00}
{"conformer": "2", "shape": "N5-C6-C7-C8 -110°; C6-C7-C9-O10 -66°; C7-C9-O10-H19 68°; hydrogen bond O10-H···N5 2.12 Å", "delta_e_kj_per_mol": 0.16}
{"conformer": "3", "shape": "N5-C6-C7-C8 106°; C6-C7-C9-O10 -68°; C7-C9-O10-H19 168°", "delta_e_kj_per_mol": 8.52}
{"conformer": "4", "shape": "N5-C6-C7-C8 133°; C6-C7-C9-O10 -67°; C7-C9-O10-H19 85°", "delta_e_kj_per_mol": 9.81}

19
C#Cc1nnc([C@@H](C)CO)s1 conformer 1, 0.00 kJ/mol
C 1.5712 -0.1678 -4.7804
C 1.3374 -0.0734 -3.6016
C 1.0142 0.0419 -2.2253
N 1.9023 0.1548 -1.2737
N 1.3215 0.2494 -0.0454
C 0.0178 0.2047 -0.0724
C -0.8416 0.3036 1.1549
C -1.9376 -0.7590 1.1556
C 0.0141 0.1930 2.4159
O 0.9284 1.2517 2.5651
S -0.6199 0.0364 -1.6673
H 1.7956 -0.2499 -5.8151
H -1.3006 1.2962 1.1538
H -2.5586 -0.6513 2.0435
H -2.5842 -0.6728 0.2831
H -1.5045 -1.7593 1.1577
H 0.5221 -0.7769 2.4184
H -0.6486 0.2280 3.2799
H 1.5710 1.1510 1.8536

19
C#Cc1nnc([C@@H](C)CO)s1 conformer 2, 0.16 kJ/mol
C -4.4132 -1.8736 -1.6093
C -3.3012 -1.5055 -1.3251
C -2.0113 -1.0328 -0.9724
N -0.9101 -1.7112 -1.1576
N 0.1875 -1.0253 -0.7334
C -0.0841 0.1515 -0.2395
C 0.9567 1.0807 0.3146
C 0.8244 1.1992 1.8329
C 2.3563 0.6188 -0.0971
O 2.7181 -0.6193 0.4694
S -1.7691 0.5190 -0.2536
H -5.3850 -2.2167 -1.8657
H 0.7937 2.0648 -0.1345
H 1.5639 1.9020 2.2139
H 0.9985 0.2327 2.3002
H -0.1651 1.5547 2.1176
H 2.4216 0.5867 -1.1880
H 3.0783 1.3495 0.2653
H 2.1400 -1.2751 0.0623

19
C#Cc1nnc([C@@H](C)CO)s1 conformer 3, 8.52 kJ/mol
C 0.7405 -4.7394 -1.2331
C 0.4717 -3.7043 -0.6761
C 0.1676 -2.4616 -0.0605
N -0.3315 -2.3503 1.1433
N -0.5400 -1.0487 1.4890
C -0.2085 -0.2038 0.5513
C -0.3230 1.2775 0.7447
C 1.0512 1.9208 0.9269
C -1.1044 1.9377 -0.3793
O -0.3348 1.8373 -1.5703
S 0.4076 -0.9582 -0.8724
H 0.9716 -5.6599 -1.7090
H -0.9021 1.3962 1.6618
H 0.9403 2.9857 1.1296
H 1.6540 1.8055 0.0288
H 1.5755 1.4621 1.7627
H -1.2777 2.9861 -0.1219
H -2.0711 1.4426 -0.4991
H -0.8869 2.0748 -2.3163

19
C#Cc1nnc([C@@H](C)CO)s1 conformer 4, 9.81 kJ/mol
C -4.4630 0.1248 -2.0279
C -3.3085 0.2992 -1.7282
C -1.9570 0.4779 -1.3351
N -1.0812 1.1673 -2.0178
N 0.1427 1.1818 -1.4191
C 0.1826 0.5082 -0.3029
C 1.4264 0.3566 0.5142
C 1.1780 0.6209 1.9952
C 2.0576 -1.0224 0.2945
O 1.2554 -2.0806 0.7905
S -1.3289 -0.2164 0.1171
H -5.4780 -0.0170 -2.3067
H 2.1223 1.0955 0.1122
H 2.1197 0.5893 2.5416
H 0.5221 -0.1393 2.4166
H 0.7236 1.5981 2.1476
H 2.9933 -1.0649 0.8505
H 2.2825 -1.1624 -0.7644
H 0.6104 -2.3168 0.1220